## Reaction thermochemistry (calculated, isolated molecules, 298.15 K, machine-learned potential, ±0.6 kcal/mol)

reaction: type | reaction enthalpy (kcal/mol) | ΔG (kcal/mol)
COc1noc(CO)n1 + chlorine, ClCl -> COc1noc(C(O)Cl)n1 + hydrogen chloride, Cl: chlorination of a saturated carbon | -29.8 | -28.8
COc1noc(CO)n1 + chlorine, ClCl -> OCc1nc(OCCl)no1 + hydrogen chloride, Cl: chlorination of a saturated carbon | -27.3 | -26.6
COc1noc(CO)n1 -> COc1noc(C=O)n1 + hydrogen, [H][H]: loss of hydrogen from the alcohol | 22.7 | 14.5
COc1noc(CO)n1 + methane, C -> methanol, CO + COc1noc(C)n1: exchange of groups with methane | 2.5 | 0.3